Conformers (calculated, gas phase, atoms numbered as in the SMILES, hydrogens last, machine-learned potential, ±0.004 eV)

**CC(=O)[C@H]1CC[C@H](CCl)CC1**

conformer,shape,energy above the lowest (eV)
1,C1-C2-C4-C5 167°; C6-C7-C8-Cl9 174°; C2 on C4 equatorial; C8 on C7 equatorial,0.000
2,C1-C2-C4-C5 84°; C6-C7-C8-Cl9 -62°; C2 on C4 equatorial; C8 on C7 equatorial,0.001
3,C1-C2-C4-C5 85°; C6-C7-C8-Cl9 173°; C2 on C4 equatorial; C8 on C7 equatorial,0.002
4,C1-C2-C4-C5 -80°; C6-C7-C8-Cl9 173°; C2 on C4 equatorial; C8 on C7 equatorial,0.030
5,C1-C2-C4-C5 -44°; C6-C7-C8-Cl9 -63°; C2 on C4 equatorial; C8 on C7 equatorial,0.047

**CO[C@@H](/N=C\[C@@H]1C[C@@H](C)CS1)OC(=O)c1nnc(C=O)[nH]1**

conformer,shape,energy above the lowest (eV)
1,C1-O2-C3-N4 115°; O2-C3-N4-C5 66°; N4-C5-C6-C7 -143°; O2-C3-O12-C13 72°; C3-O12-C13-O14 11°,0.000
2,C1-O2-C3-N4 114°; O2-C3-N4-C5 65°; N4-C5-C6-C7 -145°; O2-C3-O12-C13 76°; C3-O12-C13-O14 6°,0.072
3,C1-O2-C3-N4 -45°; O2-C3-N4-C5 -126°; N4-C5-C6-C7 -131°; O2-C3-O12-C13 160°; C3-O12-C13-O14 -2°,0.107
4,C1-O2-C3-N4 167°; O2-C3-N4-C5 69°; N4-C5-C6-C7 -145°; O2-C3-O12-C13 164°; C3-O12-C13-O14 2°,0.123
5,C1-O2-C3-N4 80°; O2-C3-N4-C5 58°; N4-C5-C6-C7 -116°; O2-C3-O12-C13 80°; C3-O12-C13-O14 5°,0.195

**C=Cc1cc(N(C)[Si](C)(C)C)ccn1**

conformer,shape,energy above the lowest (eV)
1,C1-C2-C3-C4 179°; C4-C5-N6-C7 -178°; C5-N6-Si8-C9 177°,0.000
2,C1-C2-C3-C4 178°; C4-C5-N6-C7 -1°; C5-N6-Si8-C9 -61°,0.006
3,C1-C2-C3-C4 -1°; C4-C5-N6-C7 -179°; C5-N6-Si8-C9 60°,0.029
4,C1-C2-C3-C4 3°; C4-C5-N6-C7 -3°; C5-N6-Si8-C9 66°,0.038